# Computed reaction enthalpies from bond strengths (gas phase, 298.15 K, bond dissociation enthalpies in kcal/mol, machine-learned potential, ±0.5 kcal/mol)

C#CCNC(=O)NCC=O + N (ammonia) → C#CCNC(=O)NCN + C=O (formaldehyde); broken C-C in C#CCNC(=O)NCC=O 78.0, N-H in N (ammonia) 107.2; formed C-N in C#CCNC(=O)NCN 83.4, C-H in C=O (formaldehyde) 88.1; ΔH 185.2 - 171.5 = 13.7 kcal/mol